## Calculated reaction thermochemistry (gas phase, 298.15 K, ±3 kJ/mol)

reaction: reaction enthalpy (kJ/mol), Gibbs energy of reaction (kJ/mol)
- CN=C(CN)N(C)C + ClCl (chlorine) -> CN=C(CN)N(C)CCl + Cl (hydrogen chloride): -144.0, -140.0
- CN=C(CN)N(C)C + C (methane) -> CCN (ethylamine) + CN=CN(C)C: 1.1, -6.5
- CN=C(CN)N(C)C + [H][H] (hydrogen) -> CNC(CN)N(C)C: -66.5, -27.0
- CN=C(CN)N(C)C + ClCl (chlorine) -> CN=C(C(N)Cl)N(C)C + Cl (hydrogen chloride): -131.5, -125.0
- CC(=O)CC(=O)Cc1cccs1 + ClCl (chlorine) -> O=C(CCl)CC(=O)Cc1cccs1 + Cl (hydrogen chloride): -103.1, -99.4
- CC(=O)CC(=O)Cc1cccs1 + C#N (hydrogen cyanide) -> CC(=O)CC(O)(C#N)Cc1cccs1: -55.8, -6.8
- CC(=O)CC(=O)Cc1cccs1 + NO (hydroxylamine) -> CC(CC(=O)Cc1cccs1)=NO + O (water): -45.8, -36.3
- CC(=O)CC(=O)Cc1cccs1 + CN (methylamine) -> CN=C(C)CC(=O)Cc1cccs1 + O (water): -3.8, 2.2
- CC(=O)CC=S + ClCl (chlorine) -> CC(=O)C(Cl)C=S + Cl (hydrogen chloride): -107.1, -104.3
- CC(=O)CC=S + ClCl (chlorine) -> O=C(CCl)CC=S + Cl (hydrogen chloride): -102.5, -100.0
- CC(=O)CC=S + C (methane) -> CC(C)=O (acetone) + CC=S: 3.2, -4.1
- CC(=O)CC=S + C (methane) -> C=S + CCC(C)=O (2-butanone): 26.7, 21.7
- COP(=O)(CC(=O)OCCl)OC + O (water) -> COP(=O)(CC(=O)OCO)OC + Cl (hydrogen chloride): -5.2, -3.1
- COP(=O)(CC(=O)OCCl)OC + O (water) -> COP(=O)(CC(=O)O)OC + OCCl: 1.3, -5.3
- COP(=O)(CC(=O)OCCl)OC + C (methane) -> CC(=O)OCCl + COP(C)(=O)OC: 4.6, -12.3
- COP(=O)(CC(=O)OCCl)OC + ClCl (chlorine) -> COP(=O)(CC(=O)OC(Cl)Cl)OC + Cl (hydrogen chloride): -104.1, -100.9
- C=CC1C(=O)OCC1N(C)C + C=CC=C (1,3-butadiene) -> CN(C)C1COC(=O)C1C1CC=CCC1: -167.6, -103.0
- C=CC1C(=O)OCC1N(C)C + Cl (hydrogen chloride) -> CC(Cl)C1C(=O)OCC1N(C)C: -73.5, -26.1
- C=CC1C(=O)OCC1N(C)C + O (water) -> CN(C)C1COC(=O)C1CCO: -50.0, -0.4
- C=CC1C(=O)OCC1N(C)C + Br (hydrogen bromide) -> CC(Br)C1C(=O)OCC1N(C)C: -81.9, -33.3
- OC1CCC1Oc1ccccc1 + [H][H] (hydrogen) -> CCC(O)COc1ccccc1: -130.8, -101.0
- OC1CCC1Oc1ccccc1 + ClCl (chlorine) -> OC1C(Cl)CC1Oc1ccccc1 + Cl (hydrogen chloride): -128.0, -126.6
- OC1CCC1Oc1ccccc1 -> C1=CC(Oc2ccccc2)C1 + O (water): 71.3, 23.0
- OC1CCC1Oc1ccccc1 + ClCl (chlorine) -> OC1CCC1Oc1cccc(Cl)c1 + Cl (hydrogen chloride): -123.3, -122.1